**Conformers (calculated, isolated molecules, atoms numbered as in the SMILES, hydrogens last, from a machine-learned potential, ±0.4 kJ/mol)**

**C=C[C@@H](F)N/C=C/C(F)(F)F**

conformer,shape,relative energy (kJ/mol)
1,C1-C2-C3-F4 -3°; C2-C3-N5-C6 170°; C3-N5-C6-C7 -3°; C6-C7-C8-F9 -3°,0.0
2,C1-C2-C3-F4 -2°; C2-C3-N5-C6 167°; C3-N5-C6-C7 158°; C6-C7-C8-F9 1°,0.0
3,C1-C2-C3-F4 -146°; C2-C3-N5-C6 165°; C3-N5-C6-C7 158°; C6-C7-C8-F9 1°,1.0
4,C1-C2-C3-F4 -148°; C2-C3-N5-C6 171°; C3-N5-C6-C7 -4°; C6-C7-C8-F9 -124°,1.5
5,C1-C2-C3-F4 2°; C2-C3-N5-C6 -52°; C3-N5-C6-C7 -159°; C6-C7-C8-F9 -4°,2.5

**C=C[C@@H](F)N/C=C\C(F)(F)F**

conformer,shape,relative energy (kJ/mol)
1,C1-C2-C3-F4 -2°; C2-C3-N5-C6 167°; C3-N5-C6-C7 162°; C6-C7-C8-F9 -7°,0.0
2,C1-C2-C3-F4 -145°; C2-C3-N5-C6 165°; C3-N5-C6-C7 162°; C6-C7-C8-F9 -5°,0.6
3,C1-C2-C3-F4 3°; C2-C3-N5-C6 -52°; C3-N5-C6-C7 -162°; C6-C7-C8-F9 -118°,2.2
4,C1-C2-C3-F4 114°; C2-C3-N5-C6 168°; C3-N5-C6-C7 166°; C6-C7-C8-F9 113°,3.5
5,C1-C2-C3-F4 113°; C2-C3-N5-C6 168°; C3-N5-C6-C7 164°; C6-C7-C8-F9 -118°,3.6

**COc1ccc(S(C)(=O)=O)n1[Si@@](C)(CCCO)CP(C)C**

conformer,shape,relative energy (kJ/mol)
1,C1-O2-C3-C4 2°; C5-C6-S7-C8 71°; C6-N11-Si12-C13 -161°; N11-Si12-C14-C15 142°; Si12-C14-C15-C16 65°,0.0
2,C1-O2-C3-C4 9°; C5-C6-S7-C8 100°; C6-N11-Si12-C13 54°; N11-Si12-C14-C15 -63°; Si12-C14-C15-C16 -179°,1.8
3,C1-O2-C3-C4 -4°; C5-C6-S7-C8 0°; C6-N11-Si12-C13 -10°; N11-Si12-C14-C15 -81°; Si12-C14-C15-C16 91°; hydrogen bond O17-H···O9 1.97 Å,2.0
4,C1-O2-C3-C4 3°; C5-C6-S7-C8 73°; C6-N11-Si12-C13 -159°; N11-Si12-C14-C15 -160°; Si12-C14-C15-C16 -59°,3.1
5,C1-O2-C3-C4 2°; C5-C6-S7-C8 93°; C6-N11-Si12-C13 174°; N11-Si12-C14-C15 -171°; Si12-C14-C15-C16 60°,9.8

**C#C[P@@H]C[SiH3]**

conformer,shape,relative energy (kJ/mol)
1,C2-P3-C4-Si5 61°,0.0
2,C2-P3-C4-Si5 167°,1.0
3,C2-P3-C4-Si5 -67°,1.3